**Bond dissociation enthalpy by substituent, calculated (isolated molecules, 298.15 K, from a machine-learned potential, ±2 kJ/mol)**

| substituent | molecule | product | bond dissociation enthalpy (kJ/mol) |
| --- | --- | --- | --- |
| hydroxymethyl | O=C1CC(O)CCN1CO | O=C1CC(O)C[CH]N1CO + [H] | 385 |
| aminomethyl | NCN1CCC(O)CC1=O | NCN1[CH]CC(O)CC1=O + [H] | 381 |
| carboxy | O=C(O)N1CCC(O)CC1=O | O=C(O)N1[CH]CC(O)CC1=O + [H] | 397 |
| fluoro | O=C1CC(O)CCN1F | O=C1CC(O)C[CH]N1F + [H] | 400 |
| cyano | N#CN1CCC(O)CC1=O | N#CN1[CH]CC(O)CC1=O + [H] | 399 |

| substituent | molecule | product | bond dissociation enthalpy (kJ/mol) |
| --- | --- | --- | --- |
| trifluoromethyl | CN(C)CNc1cccc(C(F)(F)F)c1 | CN(C)CNc1[c]ccc(C(F)(F)F)c1 + [H] | 474 |
| methoxycarbonyl | COC(=O)c1cccc(NCN(C)C)c1 | COC(=O)c1cc[c]c(NCN(C)C)c1 + [H] | 473 |
| acetoxy | CC(=O)Oc1cccc(NCN(C)C)c1 | CC(=O)Oc1cc[c]c(NCN(C)C)c1 + [H] | 475 |
| methylthio | CSc1cccc(NCN(C)C)c1 | CSc1cc[c]c(NCN(C)C)c1 + [H] | 477 |
| acetyl | CC(=O)c1cccc(NCN(C)C)c1 | CC(=O)c1cc[c]c(NCN(C)C)c1 + [H] | 472 |

| substituent | molecule | product | bond dissociation enthalpy (kJ/mol) |
| --- | --- | --- | --- |
| methoxycarbonyl | COC(=O)N1CCCC1=O | COC(=O)N1CC[CH]C1=O + [H] | 395 |
| formyl | O=CN1CCCC1=O | O=CN1CC[CH]C1=O + [H] | 394 |
| tert-butyl | CC(C)(C)N1CCCC1=O | CC(C)(C)N1CC[CH]C1=O + [H] | 397 |
| ethynyl | C#CN1CCCC1=O | C#CN1CC[CH]C1=O + [H] | 396 |
| dimethylamino | CN(C)N1CCCC1=O | CN(C)N1CC[CH]C1=O + [H] | 397 |